## Calculated heats of reaction (isolated molecules, 298.15 K, machine-learned potential, ±3 kJ/mol)

reaction: ΔH (kJ/mol) | ΔG (kJ/mol) | log10 K
C#CCC(=O)CC(C)=O + hydrogen ([H][H]) -> C=CCC(=O)CC(C)=O: -170 | -133 | 23.4
C#CCC(=O)CC(C)=O + hydrogen cyanide (C#N) -> C#CCC(=O)CC(C)(O)C#N: -52 | -2 | 0.3
C#CCC(=O)CC(C)=O + methanol (CO) -> C#CCC(O)(CC(C)=O)OC: -56 | 2 | -0.3
C#CCC(=O)CC(C)=O + chlorine (ClCl) -> C#CCC(=O)CC(=O)CCl + hydrogen chloride (Cl): -104 | -101 | 17.7
C#CCC(=O)CC(C)=O + hydroxylamine (NO) -> C#CCC(CC(C)=O)=NO + water (O): -49 | -43 | 7.4
C#CCC(=O)CC(C)=O + water (O) -> C#CCC(=O)CC(C)(O)O: -33 | 18 | -3.2
C#CCC(=O)CC(C)=O + hydroxylamine (NO) -> C#CCC(=O)CC(C)=NO + water (O): -46 | -36 | 6.3
C#CCC(=O)CC(C)=O + hydrogen ([H][H]) -> C#CCC(=O)CC(C)O: -68 | -29 | 5.0
C#CCC(=O)CC1CC1 + water (O) -> C#CCC(O)(O)CC1CC1: -34 | 17 | -2.9
C#CCC(=O)CC1CC1 + chlorine (ClCl) -> C#CCC(=O)CC1CC1Cl + hydrogen chloride (Cl): -118 | -115 | 20.2
C#CCC(=O)CC1CC1 + hydrogen ([H][H]) -> C=CCC(=O)CC1CC1: -170 | -135 | 23.6
C#CCC(=O)CC1CC1 + hydrogen ([H][H]) -> C#CCC(=O)CCCC: -153 | -123 | 21.5
C#CCC(=O)CC1CC1 + hydrogen ([H][H]) -> C#CCC(O)CC1CC1: -70 | -33 | 5.8
C#CCC(=O)CC1CC1 + methane (C) -> propyne (C#CC) + (2-oxopropyl)cyclopropane (CC(=O)CC1CC1): 2 | -6 | 1.0
C#CCC(=O)CC1CC1 + chlorine (ClCl) -> C#CCC(=O)CC1(Cl)CC1 + hydrogen chloride (Cl): -125 | -120 | 21.1
C#CCC(=O)CC1CC1 + hydroxylamine (NO) -> C#CCC(CC1CC1)=NO + water (O): -46 | -39 | 6.8
C#CCC(=O)CCN + methylamine (CN) -> C#CCC(CCN)=NC + water (O): 2 | 7 | -1.2
C#CCC(=O)CCN + chlorine (ClCl) -> C#CCC(=O)C(Cl)CN + hydrogen chloride (Cl): -116 | -113 | 19.7
C#CCC(=O)CCN + methane (C) -> propyne (C#CC) + CC(=O)CCN: 1 | -5 | 0.9
C#CCC(=O)CCN + hydrogen cyanide (C#N) -> C#CCC(O)(C#N)CCN: -59 | -9 | 1.5
C#CCC(=O)CCN + methanol (CO) -> C#CCC(O)(CCN)OC: -37 | 23 | -4.0
C#CCC(=O)CCN + water (O) -> C#CCC(O)(O)CCN: -38 | 14 | -2.5
C#CCC(=O)CCN + chlorine (ClCl) -> C#CC(Cl)C(=O)CCN + hydrogen chloride (Cl): -99 | -97 | 17.0
C#CCC(=O)CCN + hydrogen ([H][H]) -> C#CCC(O)CCN: -69 | -29 | 5.1
C#CCC(=O)CSC + hydrogen ([H][H]) -> C#CCC(O)CSC: -72 | -35 | 6.1
C#CCC(=O)CSC + water (O) -> C#CCC(O)(O)CSC: -36 | 15 | -2.6
C#CCC(=O)CSC + hydrogen peroxide (OO) -> C#CCC(=O)CS(C)=O + water (O): -217 | -209 | 36.7
C#CCC(=O)CSC + hydroxylamine (NO) -> C#CCC(CSC)=NO + water (O): -47 | -41 | 7.2
C#CCC(=O)CSC + methane (C) -> C#CCC=O + CCSC: 44 | 33 | -5.7
C#CCC(=O)CSC + chlorine (ClCl) -> C#CCC(=O)C(Cl)SC + hydrogen chloride (Cl): -109 | -105 | 18.5
C#CCC(=O)CSC + methanol (CO) -> C#CCC(O)(CSC)OC: -50 | 7 | -1.2
C#CCC(=O)CSC + methane (C) -> propyne (C#CC) + CSCC(C)=O: 1 | -5 | 1.0
C#CCC(=O)OC(C)=O + methane (C) -> acetylene (C#C) + CCC(=O)OC(C)=O: 18 | 18 | -3.1
C#CCC(=O)OC(C)=O + chlorine (ClCl) -> C#CC(Cl)C(=O)OC(C)=O + hydrogen chloride (Cl): -88 | -85 | 15.0
C#CCC(=O)OC(C)=O + hydrogen ([H][H]) -> C=CCC(=O)OC(C)=O: -175 | -138 | 24.2
C#CCC(=O)OC(C)=O + water (O) -> carboxymethylacetylene (C#CCC(=O)O) + acetic acid (CC(=O)O): -40 | -46 | 8.1
C#CCC(=O)OC(C)=O + methane (C) -> C#CCC(=O)OC=O + ethane (CC): 37 | 33 | -5.8
C#CCC(=O)OC(C)=O + chlorine (ClCl) -> C#CCC(=O)OC(=O)CCl + hydrogen chloride (Cl): -94 | -90 | 15.8
C#CCCC(=O)C(C)C + hydroxylamine (NO) -> C#CCCC(=NO)C(C)C + water (O): -39 | -31 | 5.4
C#CCCC(=O)C(C)C + methylamine (CN) -> C#CCCC(=NC)C(C)C + water (O): 6 | 12 | -2.2
C#CCCC(=O)C(C)C + methane (C) -> C#CCCC + CC(C)C=O: 39 | 31 | -5.4
C#CCCC(=O)C(C)C + chlorine (ClCl) -> C#CCCC(=O)C(C)(C)Cl + hydrogen chloride (Cl): -130 | -123 | 21.5
C#CCCC(=O)C(C)C + hydrogen ([H][H]) -> C#CCCC(O)C(C)C: -58 | -18 | 3.2
C#CCCC(=O)C(C)C + methanol (CO) -> C#CCCC(O)(OC)C(C)C: -33 | 27 | -4.8
C#CCCC(=O)C(C)C + hydrogen ([H][H]) -> C=CCCC(=O)C(C)C: -168 | -129 | 22.6
C#CCCC(=O)C(C)C + chlorine (ClCl) -> C#CC(Cl)CC(=O)C(C)C + hydrogen chloride (Cl): -109 | -105 | 18.4
C#CCCC(=O)CO + hydrogen cyanide (C#N) -> C#CCCC(O)(C#N)CO: -46 | 3 | -0.5
C#CCCC(=O)CO + water (O) -> C#CCCC(O)(O)CO: -26 | 25 | -4.4
C#CCCC(=O)CO + hydroxylamine (NO) -> C#CCCC(CO)=NO + water (O): -38 | -29 | 5.1
C#CCCC(=O)CO + methylamine (CN) -> C#CCCC(CO)=NC + water (O): -3 | 5 | -0.8
C#CCCC(=O)CO + hydrogen ([H][H]) -> C#CCCC(O)CO: -60 | -19 | 3.2
C#CCCC(=O)CO + methane (C) -> C#CCCC=O + ethanol (CCO): 45 | 37 | -6.4
C#CCCC(=O)CO + chlorine (ClCl) -> C#CC(Cl)CC(=O)CO + hydrogen chloride (Cl): -108 | -104 | 18.2
C#CCCC(=O)CO + methane (C) -> C#CCCC(C)=O + methanol (CO): 27 | 16 | -2.8
C#CCCC(=O)Cl + water (O) -> C#CCCC(=O)O + hydrogen chloride (Cl): -40 | -37 | 6.4
C#CCCC(=O)Cl + methane (C) -> propyne (C#CC) + CCC(=O)Cl: 4 | 0 | 0.1
C#CCCC(=O)Cl + chlorine (ClCl) -> C#CCC(Cl)C(=O)Cl + hydrogen chloride (Cl): -101 | -97 | 17.0
C#CCCC(=O)Cl + chlorine (ClCl) -> C#CC(Cl)CC(=O)Cl + hydrogen chloride (Cl): -103 | -100 | 17.5
C#CCCC(=O)Cl + hydrogen ([H][H]) -> C=CCCC(=O)Cl: -169 | -131 | 22.9
C#CCCC(=O)Cl + methane (C) -> acetylene (C#C) + CCCC(=O)Cl: 26 | 26 | -4.5
C#CCCC(=O)c1ccccc1 + chlorine (ClCl) -> C#CCC(Cl)C(=O)c1ccccc1 + hydrogen chloride (Cl): -110 | -106 | 18.5
C#CCCC(=O)c1ccccc1 + methanol (CO) -> C#CCCC(O)(OC)c1ccccc1: -34 | 24 | -4.1
C#CCCC(=O)c1ccccc1 + nitric acid (O[N+](=O)[O-]) -> C#CCCC(=O)c1cccc([N+](=O)[O-])c1 + water (O): -124 | -118 | 20.6
C#CCCC(=O)c1ccccc1 + nitric acid (O[N+](=O)[O-]) -> C#CCCC(=O)c1ccc([N+](=O)[O-])cc1 + water (O): -122 | -116 | 20.3
C#CCCC(=O)c1ccccc1 + hydrogen ([H][H]) -> C=CCCC(=O)c1ccccc1: -166 | -128 | 22.4
C#CCCC(=O)c1ccccc1 + methylamine (CN) -> C#CCCC(=NC)c1ccccc1 + water (O): 6 | 13 | -2.2
C#CCCC(=O)c1ccccc1 + hydroxylamine (NO) -> C#CCCC(=NO)c1ccccc1 + water (O): -39 | -31 | 5.4
C#CCCC(=O)c1ccccc1 + chlorine (ClCl) -> C#CCCC(=O)c1ccccc1Cl + hydrogen chloride (Cl): -103 | -99 | 17.4
C=C(C)C(=O)C[Si](C)(C)C + methanol (CO) -> C=C(C)C(O)(C[Si](C)(C)C)OC: -17 | 39 | -6.8
C=C(C)C(=O)C[Si](C)(C)C + water (O) -> CC(CO)C(=O)C[Si](C)(C)C: -34 | 15 | -2.7
C=C(C)C(=O)C[Si](C)(C)C + water (O) -> C=C(C)C(O)(O)C[Si](C)(C)C: 0 | 50 | -8.7
C=C(C)C(=O)C[Si](C)(C)C + hydrogen chloride (Cl) -> CC(C)(Cl)C(=O)C[Si](C)(C)C: -61 | -14 | 2.4
C=C(C)C(=O)C[Si](C)(C)C + hydrogen ([H][H]) -> C=C(C)C(O)C[Si](C)(C)C: -42 | -4 | 0.7
C=C(C)C(=O)C[Si](C)(C)C + methane (C) -> C=CC(=O)C[Si](C)(C)C + ethane (CC): 27 | 23 | -4.0
C=C(C)C(=O)C[Si](C)(C)C + methylamine (CN) -> C=C(C)C(C[Si](C)(C)C)=NC + water (O): 1 | 9 | -1.6
C=C(C)C(=O)C[Si](C)(C)C + bromine (BrBr) -> CC(Br)(CBr)C(=O)C[Si](C)(C)C: -109 | -59 | 10.4
C=C(C)CC(=O)OC + hydrogen chloride (Cl) -> COC(=O)CC(C)CCl: -61 | -15 | 2.6
C=C(C)CC(=O)OC + methane (C) -> propene (C=CC) + CCC(=O)OC: 20 | 10 | -1.8
C=C(C)CC(=O)OC + hydrogen bromide (Br) -> COC(=O)CC(C)CBr: -71 | -23 | 4.1
C=C(C)CC(=O)OC + hydrogen bromide (Br) -> COC(=O)CC(C)(C)Br: -79 | -31 | 5.5
C=C(C)CC(=O)OC + hydrogen chloride (Cl) -> COC(=O)CC(C)(C)Cl: -73 | -25 | 4.4
C=C(C)CC(=O)OC + hydrogen ([H][H]) -> COC(=O)CC(C)C: -123 | -86 | 15.1
C=C(C)CC(=O)OC + chlorine (ClCl) -> C=C(C)CC(=O)OCCl + hydrogen chloride (Cl): -119 | -116 | 20.3
C=C(C)CC(=O)OC + chlorine (ClCl) -> C=C(CCl)CC(=O)OC + hydrogen chloride (Cl): -118 | -115 | 20.1
C=C(C)CC(=O)c1ccc([N+](=O)[O-])cc1 + chlorine (ClCl) -> C=C(CCl)CC(=O)c1ccc([N+](=O)[O-])cc1 + hydrogen chloride (Cl): -117 | -113 | 19.9
C=C(C)CC(=O)c1ccc([N+](=O)[O-])cc1 + 3 hydrogen ([H][H]) -> C=C(C)CC(=O)c1ccc(N)cc1 + 2 water (O): -470 | -456 | 79.9
C=C(C)CC(=O)c1ccc([N+](=O)[O-])cc1 + hydrogen cyanide (C#N) -> C=C(C)CC(O)(C#N)c1ccc([N+](=O)[O-])cc1: -34 | 13 | -2.3
C=C(C)CC(=O)c1ccc([N+](=O)[O-])cc1 + water (O) -> CC(CO)CC(=O)c1ccc([N+](=O)[O-])cc1: -34 | 14 | -2.5
C=C(C)CC(=O)c1ccc([N+](=O)[O-])cc1 + chlorine (ClCl) -> C=C(C)C(Cl)C(=O)c1ccc([N+](=O)[O-])cc1 + hydrogen chloride (Cl): -109 | -105 | 18.4
C=C(C)CC(=O)c1ccc([N+](=O)[O-])cc1 + methane (C) -> C=C(C)CC=O + Cc1ccc([N+](=O)[O-])cc1: 35 | 18 | -3.2
C=C(C)CC(=O)c1ccc([N+](=O)[O-])cc1 + methane (C) -> propene (C=CC) + CCC(=O)c1ccc([N+](=O)[O-])cc1: 20 | 10 | -1.8
C=C(C)CC(=O)c1ccc([N+](=O)[O-])cc1 + bromine (BrBr) -> CC(Br)(CBr)CC(=O)c1ccc([N+](=O)[O-])cc1: -118 | -65 | 11.4